Distorted molecules, calculated positions (Å) and forces (eV/Å, ±0.009). Atoms in the order of the SMILES, hydrogens last

C#CC[C@H](CN)CO

Energy above the relaxed shape: 0.19 eV

C1: at (-0.38, -2.88, 1.74); force (0.26, 0.73, 0.40)
C2: at (-0.08, -1.70, 1.71); force (-0.47, -2.00, -0.31)
C3: at (0.24, -0.31, 1.54); force (-0.30, 1.25, 0.18)
C4: at (-0.27, 0.32, 0.20); force (0.01, -1.60, 0.46)
C5: at (0.45, -0.40, -0.94); force (-0.12, 1.79, -1.34)
N6: at (-0.09, 0.10, -2.26); force (-0.14, -0.10, 1.05)
C7: at (0.00, 1.80, 0.21); force (0.15, 0.50, 0.01)
O8: at (-0.60, 2.47, -0.86); force (-0.47, 1.33, 1.48)
H9: at (-0.61, -3.92, 1.94); force (0.09, 0.59, -0.25)
H10: at (-0.21, 0.25, 2.38); force (0.29, -0.12, -0.34)
H11: at (1.33, -0.17, 1.60); force (-0.16, -0.01, 0.02)
H12: at (-1.35, 0.12, 0.11); force (0.48, 0.25, 0.12)
H13: at (1.51, -0.09, -0.93); force (-0.20, -0.28, 0.11)
H14: at (0.39, -1.47, -0.87); force (-0.05, -0.71, 0.30)
H15: at (-1.03, -0.27, -2.40); force (0.34, 0.02, -0.07)
H16: at (0.49, -0.20, -3.02); force (0.07, -0.24, -0.19)
H17: at (1.10, 1.97, 0.23); force (-0.26, -0.10, 0.02)
H18: at (-0.42, 2.26, 1.10); force (0.06, -0.10, 0.28)
H19: at (-0.41, 1.98, -1.61); force (0.41, -1.19, -1.93)

C=C[C@H](N/C=C\C(F)F)C(F)F

Energy above the relaxed shape: 4.58 eV

C1: at (-1.08, 2.47, -0.17); force (-18.28, 0.28, -11.61)
C2: at (-1.73, 1.35, -0.48); force (-4.59, -0.48, -1.37)
C3: at (-1.36, -0.12, -0.21); force (2.85, 5.18, -2.08)
N4: at (-0.01, -0.06, 0.27); force (-3.68, 2.73, -2.60)
C5: at (0.50, -0.95, 0.97); force (-2.08, -5.37, 4.81)
C6: at (1.73, -1.16, 1.29); force (5.38, -2.49, 1.55)
C7: at (2.93, -0.49, 0.66); force (-0.51, 1.87, 2.86)
F8: at (3.14, -0.83, -0.61); force (0.09, 0.38, -0.36)
F9: at (2.67, 0.96, 0.76); force (0.27, -1.68, -1.03)
C10: at (-1.43, -0.89, -1.46); force (-2.40, 2.22, -0.44)
F11: at (-2.73, -0.68, -1.96); force (0.08, -1.29, 0.34)
F12: at (-1.16, -2.09, -1.13); force (-0.17, -4.29, 0.38)
H13: at (-0.40, 2.54, 0.29); force (16.55, 1.45, 10.76)
H14: at (-1.65, 3.45, -0.50); force (1.56, -2.07, 0.82)
H15: at (-2.90, 1.42, -1.04); force (3.87, -0.01, 1.62)
H16: at (-1.95, -0.58, 0.46); force (-2.21, -1.41, 2.42)
H17: at (0.57, 0.52, -0.22); force (1.63, 1.82, -1.38)
H18: at (-0.28, -1.59, 1.53); force (1.31, 0.83, -0.92)
H19: at (2.00, -2.02, 2.02); force (-0.59, 1.61, -1.28)
H20: at (3.88, -0.53, 1.28); force (-0.95, -0.54, -0.99)
H21: at (-0.87, -0.66, -2.29); force (1.87, 1.27, -1.51)

FC(F)(F)c1ccc(C2=CCC[C@H]2[C@H]2CO2)cc1

Energy above the relaxed shape: 0.27 eV

F1: at (-2.39, 4.49, -2.05); force (-0.01, 0.00, -0.01)
C2: at (-1.11, 4.11, -2.02); force (0.01, -0.01, 0.04)
F3: at (-0.41, 5.14, -1.51); force (0.00, 0.00, -0.01)
F4: at (-0.71, 3.97, -3.29); force (0.00, 0.00, -0.02)
C5: at (-0.91, 2.85, -1.23); force (-0.02, 0.00, 0.00)
C6: at (0.31, 2.61, -0.61); force (0.01, -0.02, 0.01)
C7: at (0.51, 1.42, 0.07); force (-0.02, 0.02, -0.02)
C8: at (-0.50, 0.46, 0.16); force (0.02, 0.01, 0.00)
C9: at (-0.29, -0.79, 0.91); force (-0.04, 0.00, 0.02)
C10: at (-1.24, -1.51, 1.53); force (0.02, 0.02, -0.01)
C11: at (-0.69, -2.76, 2.15); force (0.01, -0.02, -0.01)
C12: at (0.83, -2.51, 2.14); force (0.01, -0.05, -0.02)
C13: at (1.06, -1.47, 1.02); force (0.05, 0.20, -0.16)
C14: at (1.40, -2.13, -0.29); force (0.67, 0.12, -1.07)
C15: at (2.25, -1.50, -1.37); force (0.52, 1.56, 6.26)
O16: at (2.76, -2.54, -0.46); force (-0.44, 0.28, -0.73)
C17: at (-1.71, 0.72, -0.48); force (-0.03, -0.02, 0.00)
C18: at (-1.92, 1.91, -1.17); force (0.02, 0.01, 0.00)
H19: at (1.10, 3.35, -0.66); force (0.00, 0.00, 0.00)
H20: at (1.46, 1.25, 0.56); force (0.02, 0.00, 0.01)
H21: at (-2.29, -1.24, 1.56); force (-0.01, 0.00, -0.01)
H22: at (-0.97, -3.64, 1.56); force (0.01, 0.01, 0.01)
H23: at (-1.07, -2.93, 3.16); force (0.00, 0.00, 0.01)
H24: at (1.12, -2.07, 3.09); force (0.01, 0.01, -0.02)
H25: at (1.42, -3.41, 1.99); force (-0.01, 0.01, 0.00)
H26: at (1.87, -0.79, 1.27); force (-0.01, 0.00, 0.00)
H27: at (0.67, -2.86, -0.65); force (-0.01, -0.10, 0.11)
H28: at (2.15, -1.73, -2.33); force (-0.33, -1.02, -3.62)
H29: at (2.67, -0.51, -1.06); force (-0.43, -1.01, -0.77)
H30: at (-2.50, -0.02, -0.45); force (0.01, 0.01, 0.00)
H31: at (-2.87, 2.09, -1.65); force (0.00, 0.00, 0.00)

O=[N+]([O-])CC[C@H](Br)C(F)(F)F

Energy above the relaxed shape: 4.32 eV

O1: at (2.34, -1.90, -0.50); force (-4.66, -0.98, -2.76)
N2: at (1.20, -1.68, -1.19); force (-0.05, 2.88, 2.47)
O3: at (0.09, -2.28, -1.40); force (4.38, 0.42, 0.87)
C4: at (1.08, -0.09, -1.38); force (-0.62, 0.78, -1.31)
C5: at (0.61, 0.66, -0.08); force (-1.42, -7.68, 0.98)
C6: at (-0.80, 0.21, 0.32); force (-2.52, -2.64, -0.87)
Br7: at (-2.08, 0.88, -1.04); force (0.15, -0.24, 0.28)
C8: at (-1.41, 0.53, 1.71); force (18.50, 8.42, -6.52)
F9: at (-2.45, 0.24, 1.93); force (-15.98, -4.69, 4.00)
F10: at (-0.45, 0.13, 2.49); force (0.96, -2.76, 3.06)
F11: at (-1.15, 1.93, 1.87); force (-1.73, 0.12, -0.22)
H12: at (0.27, 0.13, -2.24); force (2.25, -0.70, 1.72)
H13: at (2.13, 0.29, -1.52); force (-1.31, -0.74, -0.56)
H14: at (0.59, 1.63, -0.13); force (0.57, 5.41, -0.66)
H15: at (1.18, 0.24, 0.74); force (0.85, 0.50, 0.23)
H16: at (-0.95, -0.95, 0.35); force (0.61, 1.89, -0.71)

CC(=O)O[C@H]1C(=O)NC(=O)[C@@H]1c1ccc(C)cc1

Energy above the relaxed shape: 6.54 eV

C1: at (-1.42, 2.89, 3.24); force (1.57, 4.42, -2.19)
C2: at (-1.74, 1.91, 2.20); force (-1.28, -4.07, -1.00)
O3: at (-2.77, 1.77, 1.58); force (-0.47, 1.39, -0.03)
O4: at (-0.84, 0.89, 2.06); force (2.11, 0.97, 1.38)
C5: at (-1.03, -0.37, 1.39); force (-5.61, 5.27, -2.30)
C6: at (-2.46, -0.90, 1.76); force (1.24, -1.62, -0.49)
O7: at (-2.88, -1.00, 2.88); force (-0.37, 0.33, -0.15)
N8: at (-2.95, -1.44, 0.58); force (2.46, 2.20, 1.01)
C9: at (-2.13, -0.95, -0.59); force (-6.25, -3.59, 2.12)
O10: at (-2.53, -1.32, -1.61); force (-0.15, -0.55, -4.33)
C11: at (-1.10, -0.17, -0.17); force (4.18, 7.67, 2.02)
C12: at (0.24, -0.17, -0.94); force (-11.13, -12.34, 4.97)
C13: at (0.55, -1.48, -1.02); force (5.01, -3.58, -2.91)
C14: at (1.91, -1.80, -1.61); force (-3.49, 2.87, 0.44)
C15: at (2.67, -0.71, -2.08); force (-3.05, -0.67, 2.75)
C16: at (3.93, -1.10, -2.71); force (-0.18, 10.90, -1.25)
C17: at (2.11, 0.59, -1.69); force (9.89, -1.58, -5.17)
C18: at (0.99, 0.76, -1.08); force (3.67, 11.63, -0.72)
H19: at (-0.31, 3.21, 3.08); force (-1.91, -0.36, 0.07)
H20: at (-2.11, 3.89, 2.97); force (1.74, -2.72, 1.23)
H21: at (-1.39, 2.56, 4.25); force (-0.79, -0.49, 0.67)
H22: at (-0.26, -0.88, 1.70); force (3.91, -3.34, 1.62)
H23: at (-3.90, -1.76, 0.54); force (-0.29, -0.17, -0.53)
H24: at (-1.33, 1.02, -0.32); force (-0.61, -2.74, 0.60)
H25: at (-0.08, -2.38, -0.85); force (0.20, 1.21, 0.09)
H26: at (2.15, -2.77, -1.93); force (0.39, -1.46, 0.11)
H27: at (4.32, -1.92, -2.54); force (2.62, -8.42, 1.18)
H28: at (4.77, -0.43, -2.32); force (-0.92, -0.34, 0.20)
H29: at (4.02, -0.71, -3.71); force (-0.41, -0.69, -0.94)
H30: at (2.84, 1.39, -2.07); force (-1.61, -0.50, 1.03)
H31: at (0.72, 1.79, -0.95); force (-0.46, 0.37, 0.54)

CC(=O)O[C@H]1CCN([N+](=O)[O-])C1

Energy above the relaxed shape: 0.16 eV

C1: at (-2.20, -1.95, 1.41); force (-0.94, -0.06, -2.19)
C2: at (-1.38, -0.70, 1.55); force (-0.03, 0.01, -0.10)
O3: at (-1.69, 0.27, 2.19); force (-0.01, 0.00, 0.02)
O4: at (-0.24, -0.79, 0.85); force (0.03, -0.01, -0.01)
C5: at (0.60, 0.38, 0.89); force (-0.03, -0.02, -0.01)
C6: at (1.93, -0.02, 0.27); force (-0.01, -0.01, 0.00)
C7: at (1.62, -0.04, -1.22); force (0.01, 0.02, -0.02)
N8: at (0.70, 1.09, -1.34); force (0.00, -0.01, -0.01)
N9: at (-0.06, 1.16, -2.47); force (0.00, 0.02, 0.04)
O10: at (0.33, 0.51, -3.43); force (0.00, -0.01, -0.03)
O11: at (-1.04, 1.89, -2.45); force (0.01, -0.01, 0.00)
C12: at (0.06, 1.44, -0.06); force (0.02, 0.02, 0.00)
H13: at (-1.57, -2.83, 1.51); force (-0.04, 0.00, -0.09)
H14: at (-2.99, -1.95, 2.14); force (-0.05, 0.01, -0.08)
H15: at (-2.68, -1.97, 0.31); force (1.06, 0.05, 2.45)
H16: at (0.66, 0.74, 1.91); force (0.00, 0.01, 0.02)
H17: at (2.27, -0.98, 0.64); force (0.00, 0.00, 0.00)
H18: at (2.67, 0.74, 0.50); force (0.00, 0.00, 0.00)
H19: at (2.50, 0.12, -1.85); force (-0.01, 0.00, 0.01)
H20: at (1.14, -0.96, -1.53); force (0.00, 0.00, 0.00)
H21: at (0.36, 2.44, 0.24); force (-0.01, -0.01, 0.00)
H22: at (-1.02, 1.42, -0.15); force (0.00, 0.00, 0.00)